Isomers, computed (gas phase, 298.15 K, machine-learned potential, ±0.011 eV):

**C9H14N6O3S2**

isomer	enthalpy above the lowest of these (eV)
CN(C)[C@H]1CSc2nncnc2N[C@H]1C(=O)S(N)(=O)=O	0.000
CN(C)[C@H]1CSc2nncnc2N[C@@H]1C(=O)S(N)(=O)=O	0.098

**C15H17N3OS**

isomer	enthalpy above the lowest of these (eV)
CCOc1cnncc1/N=C\c1ccccc1CSC	0.145
CCOc1cnncc1/N=C/c1ccccc1CSC	0.000

**C8H10O**

isomer	enthalpy above the lowest of these (eV)
C#C[C@H](C=O)/C=C/CC	0.000
C#C[C@H](C=O)/C=C\CC	0.065

**C7H12ClNO2**

isomer	enthalpy above the lowest of these (eV)
CC(=O)OCN(C)/C=C/CCl	0.000
CC(=O)OCN(C)/C=C\CCl	0.208

**C19H26**

isomer	enthalpy above the lowest of these (eV)
c1ccc(CC[C@H]2CC[C@H]3C[C@]34CCCC[C@H]24)cc1	0.031
c1ccc(CC[C@H]2CC[C@H]3C[C@]34CCCC[C@@H]24)cc1	0.000

**C4H4F2O**

isomer	enthalpy above the lowest of these (eV)
O=C=CCC(F)F	0.000
O=C=C(F)CCF	1.008
OCC#CC(F)F	1.398

**C7H12O3**

isomer	enthalpy above the lowest of these (eV)
CC(C)/C=C\OCC(=O)O	0.037
CC(C)/C=C/OCC(=O)O	0.000

**C6H7NO3**

isomer	enthalpy above the lowest of these (eV)
COCOC(=O)/C=C\C#N	0.066
COCOC(=O)/C=C/C#N	0.000